Electron affinities of radicals, computed (gas phase, 298.15 K, from a machine-learned potential, ±2 kJ/mol)

radical,anion,electron affinity (kJ/mol)
CN(CC=O)C(=O)[CH]N,CN(CC=O)C(=O)[CH-]N,113
CN(CC=O)C(=O)[CH]F,CN(CC=O)C(=O)[CH-]F,175
CN([CH]C=O)C(=O)CN,CN([CH-]C=O)C(=O)CN,217
CN([CH]C=O)C(=O)CF,CN([CH-]C=O)C(=O)CF,228